## Electron affinities of radicals, calculated (isolated molecules, 298.15 K, machine-learned potential, ±0.018 eV)

| radical | anion | electron affinity (eV) |
| --- | --- | --- |
| [O]OCC(F)F | [O-]OCC(F)F | 1.835 |